Computed tautomers (isolated molecules, 298.15 K, ±3 kJ/mol):

tautomer A	tautomer B	ΔH (A to B) (kJ/mol)	ΔG (A to B) (kJ/mol)
CC(=O)c1cccc2cc(C=O)[nH]c12	CC(=O)C1C=CC=C2C=C(C=O)N=C21	185.0	180.6
CC(=O)c1cccc2cc(C=O)[nH]c12	C=C(O)c1cccc2c1=NC(=CO)C=2	158.0	160.5
CC(=O)c1cccc2cc(C=O)[nH]c12	CC(=O)c1cccc2c1=NC(=CO)C=2	118.5	118.8
CC(=O)c1cccc2cc(CN)[nH]c12	C=C(O)C1C=CC=C2C=C(CN)N=C21	211.9	212.5
CC(=O)c1cccc2cc(CN)[nH]c12	C=C(O)c1cccc2cc(CN)[nH]c12	65.5	66.6
CC(=O)c1cccc2cc(CN)[nH]c12	CC(=O)C1C=CC=C2C=C(CN)N=C21	173.0	169.3
CC(=O)c1cccc2cc(CO)[nH]c12	CC(=O)C1C=CC=C2C=C(CO)N=C21	170.4	167.3
CC(=O)c1cccc2cc(CO)[nH]c12	C=C(O)c1cccc2cc(CO)[nH]c12	64.8	65.8
CC(=O)c1cccc2cc(CO)[nH]c12	C=C(O)C1C=CC=C2C=C(CO)N=C21	211.8	212.8
CC(=O)c1cccc2cc(CO)[nH]c12	CC(O)=c1cccc2c1=NC(CO)=C2	87.5	86.8
CC(=O)c1cccc2cc(Cl)[nH]c12	C=C(O)c1cccc2cc(Cl)[nH]c12	65.4	66.1
CC(=O)c1cccc2cc(Cl)[nH]c12	C=C(O)C1C=CC=C2C=C(Cl)N=C21	207.4	207.8
CC(=O)c1cccc2cc(Cl)[nH]c12	CC(=O)C1C=CC=C2C=C(Cl)N=C21	167.1	163.6
CC(=O)c1cccc2cc(Cl)[nH]c12	CC(O)=c1cccc2c1=NC(Cl)=C2	78.2	78.0
CC(=O)c1cccc2cc(N(C)C)[nH]c12	CC(=O)C1C=CC=C2C=C(N(C)C)N=C21	147.2	142.9
CC(=O)c1cccc2cc(N(C)C)[nH]c12	C=C(O)C1C=CC=C2C=C(N(C)C)N=C21	189.0	189.1
CC(=O)c1cccc2cc(N(C)C)[nH]c12	C=C(O)c1cccc2cc(N(C)C)[nH]c12	68.4	69.6
CC(=O)c1cccc2cc(N(C)C)[nH]c12	CC(O)=c1cccc2c1=NC(N(C)C)=C2	74.1	73.3
CC(=O)c1cccc2cc(N)[nH]c12	C=C(O)C1CC=CC2=CC(=N)N=C21	208.6	210.4
CC(=O)c1cccc2cc(N)[nH]c12	C=C(O)C1C=CC=C2CC(=N)N=C21	195.3	196.4
CC(=O)c1cccc2cc(N)[nH]c12	C=C(O)C1=C2N=C(N)C=C2C=CC1	124.1	126.3
CC(=O)c1cccc2cc(N)[nH]c12	CC(=O)C1C=CC=C2C=C(N)N=C21	149.4	146.3
CC(=O)c1cccc2cc(S(C)(=O)=O)[nH]c12	C=C(O)C1C=CC=C2C=C(S(C)(=O)=O)N=C21	215.3	215.9
CC(=O)c1cccc2cc(S(C)(=O)=O)[nH]c12	CC(O)=c1cccc2c1=NC(S(C)(=O)=O)=C2	80.8	80.1
CC(=O)c1cccc2cc(S(C)(=O)=O)[nH]c12	C=C(O)c1cccc2cc(S(C)(=O)=O)[nH]c12	61.9	63.0
CC(=O)c1cccc2cc(S(C)(=O)=O)[nH]c12	CC(=O)C1C=CC=C2C=C(S(C)(=O)=O)N=C21	172.4	169.3
CC(=O)c1cccc2cc([N+](=O)[O-])[nH]c12	CC(=O)C1C=CC=C2C=C([N+](=O)[O-])N=C21	179.7	175.7
CC(=O)c1cccc2cc([N+](=O)[O-])[nH]c12	C=C(O)C1C=CC=C2C=C([N+](=O)[O-])N=C21	220.6	220.5
CC(=O)c1cccc2cc([N+](=O)[O-])[nH]c12	C=C(O)c1cccc2cc([N+](=O)[O-])[nH]c12	61.0	62.1